Computed bonds broken and formed (gas phase, 298.15 K, bond dissociation enthalpies in kJ/mol, from a machine-learned potential, ±2 kJ/mol)

COC1CCCC(C#N)O1 + chloromethane, CCl → methane, C + COC1CC(Cl)CC(C#N)O1; broken H-C in COC1CCCC(C#N)O1 417.5, C-Cl in chloromethane, CCl 349.7; formed H-C in methane, C 438.0, C-Cl in COC1CC(Cl)CC(C#N)O1 345.7; ΔH 767.2 - 783.7 = -16.5 kJ/mol